Computed forces (meV/Å, ±9) and positions (Å), distorted molecules. Atoms in the order of the SMILES, hydrogens last

## C[Si](C)(C)[C@H](N)CC(=O)O

Energy above the relaxed shape: 1547 meV

25
forces, positions
C -1940 227 -3692 0.007 1.206 2.083
Si -1137 1842 -400 0.680 0.581 0.404
C -762 -5036 346 2.532 0.510 0.366
C 313 -114 2386 0.104 1.775 -1.010
C -2125 235 -5435 -0.027 -1.117 0.187
N -2547 1577 2429 0.389 -1.778 -1.241
C -834 2457 2172 -1.574 -1.304 0.258
C 5316 -4062 -2453 -2.420 -0.404 -0.725
O -3226 2341 980 -3.353 0.222 -0.493
O -1435 668 1404 -1.883 -0.537 -2.029
H 403 1649 573 0.525 2.102 2.228
H 542 -1958 2404 0.259 0.534 2.797
H 1480 19 288 -1.120 1.339 1.997
H 1503 2787 424 2.987 1.382 0.598
H -29 641 610 2.867 0.068 -0.602
H -445 1299 -1246 2.862 -0.273 1.168
H 477 -652 -1596 0.406 1.408 -1.938
H -338 -111 -12 0.615 2.735 -0.848
H -110 240 31 -0.973 1.885 -1.021
H 1799 -2603 3153 0.328 -1.714 0.893
H 1972 358 -470 1.297 -1.520 -1.465
H 195 -1082 30 0.332 -2.756 -1.105
H 91 -69 -332 -1.877 -2.346 0.184
H 575 -662 -1728 -1.917 -0.961 1.321
H 261 6 132 -1.080 -1.092 -1.982

## OB(O)[C@H]1CCC=C1[C@@H]1CO1

Energy above the relaxed shape: 431 meV

22
forces, positions
O -443 1479 -381 0.419 -0.024 2.871
B 678 889 1734 0.068 -0.613 1.686
O -692 -2050 -2619 0.287 -1.920 1.642
C -224 -1044 -2189 -0.502 0.336 0.596
C -2330 1199 416 -0.208 1.819 0.731
C 2166 -478 375 1.005 2.100 -0.074
C 1186 759 -1935 1.008 0.994 -1.078
C -560 -202 1171 0.152 0.027 -0.801
C 641 277 -443 -0.108 -1.133 -1.667
C -1841 -512 -508 -1.364 -1.843 -1.654
O 773 -98 613 -0.251 -2.447 -1.053
H 310 -831 449 0.741 -0.593 3.545
H 559 443 1646 0.039 -2.283 0.724
H -183 220 241 -1.567 0.112 0.492
H 861 -894 749 -1.055 2.432 0.265
H -67 122 -116 -0.110 2.101 1.779
H -30 174 -139 1.045 3.092 -0.501
H -538 238 -473 1.923 1.979 0.562
H -624 -141 883 1.652 1.031 -1.992
H -111 39 415 0.464 -1.167 -2.601
H 141 494 336 -1.713 -2.388 -2.544
H 327 -86 -227 -2.162 -1.530 -0.971

## CC(C)(C)/C=C\C=C/C(F)(F)F

Energy above the relaxed shape: 325 meV

25
forces, positions
C 37 -92 -226 -1.520 2.565 0.354
C 122 -207 1265 -0.769 1.253 0.584
C -73 37 224 -1.690 0.305 1.358
C -9 90 244 0.489 1.563 1.404
C -2285 3875 -3645 -0.377 0.620 -0.690
C 1277 -2140 273 0.263 -0.442 -1.087
C 260 -431 -109 0.824 -1.405 -0.156
C -15 11 90 1.513 -2.505 -0.492
C 8 -23 15 1.817 -2.911 -1.898
F -3 14 -4 2.527 -4.045 -1.914
F -6 12 -6 0.712 -3.129 -2.627
F -3 6 -11 2.533 -1.990 -2.560
H 34 -53 3 -1.800 3.017 1.306
H 21 -4 -3 -2.432 2.395 -0.221
H 3 -8 -9 -0.901 3.278 -0.192
H -19 -19 8 -1.994 0.769 2.298
H 4 15 -1 -1.207 -0.642 1.591
H -7 5 -18 -2.588 0.087 0.780
H -4 3 -18 1.145 2.240 0.858
H -17 7 -11 1.059 0.667 1.644
H 24 11 7 0.208 2.043 2.343
H 753 -1280 1903 -0.756 1.266 -1.619
H -108 180 45 0.403 -0.651 -2.139
H -6 11 -10 0.679 -1.234 0.900
H 13 -18 -3 1.895 -3.176 0.262

## C[C@H](Br)CCC(=O)O

Energy above the relaxed shape: 587 meV

17
forces, positions
C 63 -60 -128 1.105 -2.334 -0.644
C 360 101 1362 0.768 -0.881 -0.897
Br 116 -1 -107 2.443 0.107 -1.194
C -5636 75 -8028 0.066 -0.257 0.353
C 748 -495 1075 -0.452 1.170 -0.032
C 1 95 -56 -1.267 1.734 1.097
O 5 30 9 -1.512 1.178 2.135
O -55 53 53 -1.709 2.977 0.816
H 9 -38 -1 1.675 -2.757 -1.467
H -10 3 5 0.180 -2.902 -0.530
H 4 1 -19 1.687 -2.437 0.271
H -234 175 279 0.236 -0.763 -1.839
H 1169 502 484 -0.884 -0.877 0.424
H 3427 -168 5103 0.593 -0.289 1.154
H -56 117 -25 0.404 1.829 -0.186
H 89 -387 25 -1.051 1.232 -0.942
H 0 -5 -30 -2.208 3.268 1.590